Geometry and vibrations of CC[C@H]1C=C(N)C1, C6H11N (computed, gas phase, Å, at the energy minimum)

18
CC[C@H]1C=C(N)C1 C6H11N
C -0.265 -0.740 -2.451
C 0.683 -0.276 -1.355
C -0.008 0.609 -0.335
C -1.025 -0.052 0.580
C -0.312 0.213 1.690
N -0.492 0.065 3.053
C 0.806 0.914 0.965
H -0.687 0.112 -2.986
H 0.240 -1.375 -3.177
H -1.093 -1.309 -2.028
H 1.102 -1.143 -0.836
H 1.522 0.269 -1.797
H -0.370 1.521 -0.818
H -1.979 -0.527 0.400
H -1.187 -0.615 3.314
H 0.361 -0.056 3.572
H 1.779 0.420 1.007
H 0.924 1.971 1.203

Vibrational wavenumbers, cm⁻¹: 92, 128, 206, 247, 300, 348, 420, 449, 475, 630, 670, 770, 783, 830, 932, 952, 972, 992, 1071, 1084, 1091, 1104, 1187, 1210, 1236, 1264, 1290, 1344, 1384, 1401, 1413, 1479, 1490, 1507, 1512, 1641, 1707, 3016, 3022, 3033, 3042, 3059, 3098, 3106, 3112, 3202, 3562, 3666
Zero-point energy: 100.8 kcal/mol
Entropy at 298.15 K (vibrations below 60 cm^-1 counted as 60): 355.7 J/(mol K)
Rotational constants (GHz): 7.131, 1.458, 1.317